Enthalpies of homolysis (calculated, isolated molecules, 298.15 K, machine-learned potential, ±2 kJ/mol)

CC(=O)Cc1c[nH]c(=O)nc1N

bond: radicals formed; enthalpy of homolysis (kJ/mol)
C-C: C[C]=O + [CH2]c1c[nH]c(=O)nc1N; 306
C-H: CC(=O)[CH]c1c[nH]c(=O)nc1N + [H]; 347
C-C: [CH3] + Nc1nc(=O)[nH]cc1C[C]=O; 363
C-H: [CH2]C(=O)Cc1c[nH]c(=O)nc1N + [H]; 402
N-H: CC(=O)CC1=C[N]C(=O)N=C1N + [H]; 420
C-C: [CH2]C(C)=O + Nc1[c]c[nH]c(=O)n1; 428
N-H: CC(=O)Cc1c[nH]c(=O)nc1[NH] + [H]; 449
C-N: CC(=O)Cc1[c]nc(=O)[nH]c1 + [NH2]; 457
C-H: CC(=O)Cc1[c][nH]c(=O)nc1N + [H]; 467

CC(=O)Nc1c[nH]c(=O)nc1N

C-N: C[C]=O + [NH]c1c[nH]c(=O)nc1N; 312
N-H: CC(=O)[N]c1c[nH]c(=O)nc1N + [H]; 360
C-C: [CH3] + Nc1nc(=O)[nH]cc1N[C]=O; 377
N-H: CC(=O)NC1=C[N]C(=O)N=C1N + [H]; 405
C-H: [CH2]C(=O)Nc1c[nH]c(=O)nc1N + [H]; 411
N-H: CC(=O)Nc1c[nH]c(=O)nc1[NH] + [H]; 417
C-N: CC(=O)Nc1[c]nc(=O)[nH]c1 + [NH2]; 438
C-N: CC([NH])=O + Nc1[c]c[nH]c(=O)n1; 463
C-H: CC(=O)Nc1[c][nH]c(=O)nc1N + [H]; 470

CC(=O)c1c[nH]c(=O)nc1N

C-C: [CH3] + Nc1nc(=O)[nH]cc1[C]=O; 355
C-H: [CH2]C(=O)c1c[nH]c(=O)nc1N + [H]; 407
N-H: CC(=O)C1=C[N]C(=O)N=C1N + [H]; 442
C-C: C[C]=O + Nc1[c]c[nH]c(=O)n1; 445
C-N: CC(=O)c1[c]nc(=O)[nH]c1 + [NH2]; 461
C-H: CC(=O)c1[c][nH]c(=O)nc1N + [H]; 461
N-H: CC(=O)c1c[nH]c(=O)nc1[NH] + [H]; 467

CC(C)c1c[nH]c(=O)nc1N

C-C: [CH3] + C[CH]c1c[nH]c(=O)nc1N; 317
C-H: C[C](C)c1c[nH]c(=O)nc1N + [H]; 374
N-H: CC(C)C1=C[N]C(=O)N=C1N + [H]; 420
C-H: [CH2]C(C)c1c[nH]c(=O)nc1N + [H]; 423
C-C: C[CH]C + Nc1[c]c[nH]c(=O)n1; 434
N-H: CC(C)c1c[nH]c(=O)nc1[NH] + [H]; 438
C-N: CC(C)c1[c]nc(=O)[nH]c1 + [NH2]; 440
C-H: CC(C)c1[c][nH]c(=O)nc1N + [H]; 467

CCc1c[nH]c(=O)nc1N

C-C: [CH3] + [CH2]c1c[nH]c(=O)nc1N; 323
C-H: C[CH]c1c[nH]c(=O)nc1N + [H]; 364
N-H: CCC1=C[N]C(=O)N=C1N + [H]; 418
C-H: [CH2]Cc1c[nH]c(=O)nc1N + [H]; 421
N-H: CCc1c[nH]c(=O)nc1[NH] + [H]; 439
C-C: [CH2]C + Nc1[c]c[nH]c(=O)n1; 441
C-N: CCc1[c]nc(=O)[nH]c1 + [NH2]; 444
C-H: CCc1[c][nH]c(=O)nc1N + [H]; 468

COCc1c[nH]c(=O)nc1N

C-O: C[O] + [CH2]c1c[nH]c(=O)nc1N; 317
C-O: [CH3] + Nc1nc(=O)[nH]cc1C[O]; 359
C-H: CO[CH]c1c[nH]c(=O)nc1N + [H]; 365
C-H: [CH2]OCc1c[nH]c(=O)nc1N + [H]; 407
N-H: COCC1=C[N]C(=O)N=C1N + [H]; 426
C-C: [CH2]OC + Nc1[c]c[nH]c(=O)n1; 441
N-H: COCc1c[nH]c(=O)nc1[NH] + [H]; 448
C-N: COCc1[c]nc(=O)[nH]c1 + [NH2]; 455
C-H: COCc1[c][nH]c(=O)nc1N + [H]; 469

CS(=O)(=O)c1c[nH]c(=O)nc1N

C-S: [CH3] + Nc1nc(=O)[nH]cc1[S](=O)=O; 308
C-S: C[S](=O)=O + Nc1[c]c[nH]c(=O)n1; 374
C-H: [CH2]S(=O)(=O)c1c[nH]c(=O)nc1N + [H]; 436
N-H: CS(=O)(=O)C1=C[N]C(=O)N=C1N + [H]; 451
N-H: CS(=O)(=O)c1c[nH]c(=O)nc1[NH] + [H]; 464
C-N: CS(=O)(=O)c1[c]nc(=O)[nH]c1 + [NH2]; 470
C-H: CS(=O)(=O)c1[c][nH]c(=O)nc1N + [H]; 478

CS(=O)c1c[nH]c(=O)nc1N

C-S: [CH3] + Nc1nc(=O)[nH]cc1[S]=O; 224
C-S: C[S]=O + Nc1[c]c[nH]c(=O)n1; 301
C-H: [CH2]S(=O)c1c[nH]c(=O)nc1N + [H]; 428
N-H: CS(=O)C1=C[N]C(=O)N=C1N + [H]; 435
N-H: CS(=O)c1c[nH]c(=O)nc1[NH] + [H]; 453
C-N: CS(=O)c1[c]nc(=O)[nH]c1 + [NH2]; 462
C-H: CS(=O)c1[c][nH]c(=O)nc1N + [H]; 470